# Electron affinities of radicals (computed, isolated molecules, 298.15 K, ±2 kJ/mol)

radical: anion | electron affinity (kJ/mol)
Cc1cccc(O[O])c1: Cc1cccc(O[O-])c1 | 188.8
[O]Cc1cccc(F)c1: [O-]Cc1cccc(F)c1 | 222.6
C[N]c1cccc(C)c1: C[N-]c1cccc(C)c1 | 151.9
C[N]c1cccc(F)c1: C[N-]c1cccc(F)c1 | 178.7
C[N]c1cccc(N)c1: C[N-]c1cccc(N)c1 | 150.3
CNc1cccc([NH])c1: CNc1cccc([NH-])c1 | 148.2
C[N]c1cccc(O)c1: C[N-]c1cccc(O)c1 | 164.1
CNc1cccc([O])c1: CNc1cccc([O-])c1 | 204.8
[S]CNc1ccccc1: [S-]CNc1ccccc1 | 238.6
SC[N]c1ccccc1: SC[N-]c1ccccc1 | 195.3